Calculated conformers (isolated molecules, atoms numbered as in the SMILES, hydrogens last, from a machine-learned potential, ±0.4 kJ/mol)

C[Si](C)(C)[C@@H]1C[C@H]1CO

conformer: shape | ΔE (kJ/mol)
1: C1-Si2-C5-C6 -86°; C6-C7-C8-O9 150°; C7-C8-O9-H25 -50° | 0.0
2: C1-Si2-C5-C6 155°; C6-C7-C8-O9 -85°; C7-C8-O9-H25 51° | 0.9
3: C1-Si2-C5-C6 152°; C6-C7-C8-O9 145°; C7-C8-O9-H25 60° | 5.1
4: C1-Si2-C5-C6 157°; C6-C7-C8-O9 -80°; C7-C8-O9-H25 -60° | 5.5
5: C1-Si2-C5-C6 35°; C6-C7-C8-O9 -84°; C7-C8-O9-H25 -174° | 5.6

C/C(=C/CCO)OC(F)(F)F

1: C2-C3-C4-C5 106°; C3-C4-C5-O6 -66°; C4-C5-O6-H20 53°; C1-C2-O7-C8 55°; C2-O7-C8-F9 -77° | 0.0
2: C2-C3-C4-C5 -110°; C3-C4-C5-O6 65°; C4-C5-O6-H20 -50°; C1-C2-O7-C8 51°; C2-O7-C8-F9 164° | 2.3
3: C2-C3-C4-C5 -117°; C3-C4-C5-O6 -62°; C4-C5-O6-H20 179°; C1-C2-O7-C8 54°; C2-O7-C8-F9 -77° | 2.3
4: C2-C3-C4-C5 106°; C3-C4-C5-O6 175°; C4-C5-O6-H20 65°; C1-C2-O7-C8 59°; C2-O7-C8-F9 46° | 3.9
5: C2-C3-C4-C5 132°; C3-C4-C5-O6 61°; C4-C5-O6-H20 70°; C1-C2-O7-C8 -54°; C2-O7-C8-F9 77° | 3.9

NC(=O)c1ccc2ccc(C(=O)O)nc2c1

1: H17-N1-C2-O3 161°; N1-C2-C4-C5 160°; C9-C10-C11-O12 -1°; C10-C11-O13-H23 0°; hydrogen bond O13-H···N14 1.99 Å | 0.0
2: H17-N1-C2-O3 9°; N1-C2-C4-C5 -21°; C9-C10-C11-O12 1°; C10-C11-O13-H23 0°; hydrogen bond O13-H···N14 1.99 Å | 3.6
3: H17-N1-C2-O3 8°; N1-C2-C4-C5 162°; C9-C10-C11-O12 0°; C10-C11-O13-H23 -180° | 13.8
4: H17-N1-C2-O3 -163°; N1-C2-C4-C5 -163°; C9-C10-C11-O12 179°; C10-C11-O13-H23 -180° | 19.8

NCNS(=O)(=O)c1ccccc1

1: H13-N1-C2-N3 59°; N1-C2-N3-S4 -87°; C2-N3-S4-O5 -50°; N3-S4-C7-C8 -99° | 0.0
2: H13-N1-C2-N3 54°; N1-C2-N3-S4 -155°; C2-N3-S4-O5 -178°; N3-S4-C7-C8 -88° | 3.0
3: H13-N1-C2-N3 -73°; N1-C2-N3-S4 172°; C2-N3-S4-O5 -52°; N3-S4-C7-C8 -92° | 4.4
4: H13-N1-C2-N3 73°; N1-C2-N3-S4 -176°; C2-N3-S4-O5 -29°; N3-S4-C7-C8 71° | 8.2